Bonds broken and formed, computed (gas phase, 298.15 K, bond dissociation enthalpies in kJ/mol, ±2 kJ/mol)

CC(=O)OCOC(=O)NCC=O + hydrogen bromide, Br -> CC(=O)OBr + COC(=O)NCC=O; broken O-C in CC(=O)OCOC(=O)NCC=O 373.5, Br-H in hydrogen bromide, Br 364.7; formed O-Br in CC(=O)OBr 177.8, C-H in COC(=O)NCC=O 415.1; ΔH 738.2 - 592.9 = 145.3 kJ/mol

NCC(=C=O)c1ccc(C(F)(F)F)cc1 + hydrogen fluoride, F -> NCC(=C=O)c1ccc(F)cc1 + fluoroform, FC(F)F; broken C-C in NCC(=C=O)c1ccc(C(F)(F)F)cc1 465.7, F-H in hydrogen fluoride, F 570.3; formed C-F in NCC(=C=O)c1ccc(F)cc1 529.0, C-H in fluoroform, FC(F)F 446.1; ΔH 1036.0 - 975.1 = 60.9 kJ/mol

C=CCCC(C)CN + chloromethane, CCl -> propene, C=CC + CC(CN)CCCl; broken C-C in C=CCCC(C)CN 417.8, C-Cl in chloromethane, CCl 349.7; formed C-C in propene, C=CC 423.0, C-Cl in CC(CN)CCCl 358.0; ΔH 767.5 - 781.0 = -13.5 kJ/mol